## Vibrations (computed, gas phase, harmonic)

### C[C@H]([C@@H]1NCCS1)N1CCC[C@H]1C(F)F, C10H18F2N2S

Harmonic vibrations (cm^-1): 31, 47, 63, 86, 100, 142, 158, 174, 218, 251, 271, 284, 304, 314, 342, 404, 482, 490, 520, 550, 581, 589, 687, 711, 720, 732, 830, 855, 885, 906, 910, 935, 944, 950, 962, 985, 1011, 1022, 1060, 1079, 1090, 1098, 1105, 1128, 1152, 1169, 1189, 1194, 1199, 1215, 1232, 1250, 1279, 1282, 1298, 1313, 1334, 1337, 1353, 1358, 1367, 1370, 1387, 1405, 1419, 1419, 1442, 1486, 1494, 1497, 1503, 1505, 1507, 1508, 1544, 2977, 2995, 3041, 3042, 3056, 3063, 3069, 3070, 3070, 3092, 3112, 3119, 3119, 3123, 3127, 3129, 3135, 3450
Zero-point energy: 178.4 kcal/mol
Entropy at 298.15 K (vibrations below 60 cm^-1 counted as 60): 509.9 J/(mol K)
Rotational constants (GHz): 0.722, 0.427, 0.351

### C[C@H]([C@@H]1NCCS1)N1CCC[C@@H]1C(F)F, C10H18F2N2S

Harmonic vibrations (cm^-1): 38, 58, 67, 87, 109, 138, 171, 199, 210, 243, 269, 288, 297, 347, 350, 388, 464, 507, 522, 540, 586, 617, 640, 690, 716, 734, 844, 861, 879, 883, 912, 917, 945, 951, 962, 1000, 1021, 1026, 1060, 1066, 1079, 1099, 1116, 1132, 1163, 1172, 1179, 1184, 1200, 1214, 1230, 1250, 1278, 1283, 1302, 1315, 1334, 1344, 1350, 1353, 1362, 1373, 1389, 1397, 1410, 1426, 1430, 1487, 1495, 1497, 1506, 1506, 1508, 1528, 1531, 2910, 2938, 3028, 3048, 3058, 3062, 3067, 3076, 3083, 3092, 3112, 3120, 3125, 3126, 3126, 3136, 3137, 3510
Zero-point energy: 178.4 kcal/mol
Entropy at 298.15 K (vibrations below 60 cm^-1 counted as 60): 508.3 J/(mol K)
Rotational constants (GHz): 1.052, 0.300, 0.287

### O=Cc1ccc2ccc(O)cc2n1, C10H7NO2

Harmonic vibrations (cm^-1): 74, 126, 159, 166, 279, 306, 313, 380, 391, 422, 434, 482, 491, 603, 619, 637, 668, 746, 782, 786, 811, 816, 866, 871, 970, 978, 987, 1000, 1021, 1126, 1151, 1184, 1218, 1239, 1258, 1317, 1335, 1368, 1399, 1421, 1480, 1498, 1563, 1620, 1640, 1674, 1759, 2981, 3183, 3185, 3188, 3213, 3220, 3835
Zero-point energy: 93.3 kcal/mol
Entropy at 298.15 K (vibrations below 60 cm^-1 counted as 60): 409.4 J/(mol K)
Rotational constants (GHz): 2.291, 0.466, 0.387